Conformers, calculated (gas phase, atoms numbered as in the SMILES, hydrogens last, machine-learned potential, ±0.1 kcal/mol)

O=C(Oc1ccccc1)c1c[nH]nn1:

{"conformer": "1", "shape": "O1-C2-O3-C4 0°; C2-O3-C4-C5 -124°; O1-C2-C10-C11 0°", "energy_above_the_lowest_kcal_per_mol": 0.00}
{"conformer": "2", "shape": "O1-C2-O3-C4 0°; C2-O3-C4-C5 92°; O1-C2-C10-C11 0°", "energy_above_the_lowest_kcal_per_mol": 0.14}
{"conformer": "3", "shape": "O1-C2-O3-C4 -2°; C2-O3-C4-C5 -68°; O1-C2-C10-C11 178°", "energy_above_the_lowest_kcal_per_mol": 0.82}
{"conformer": "4", "shape": "O1-C2-O3-C4 -151°; C2-O3-C4-C5 -134°; O1-C2-C10-C11 -151°", "energy_above_the_lowest_kcal_per_mol": 6.43}

O=C(Oc1ccccc1)c1cc2c(cn1)CCCC2:

{"conformer": "1", "shape": "O1-C2-O3-C4 1°; C2-O3-C4-C5 -56°; O1-C2-C10-C11 2°", "energy_above_the_lowest_kcal_per_mol": 0.00}
{"conformer": "2", "shape": "O1-C2-O3-C4 1°; C2-O3-C4-C5 -125°; O1-C2-C10-C11 180°", "energy_above_the_lowest_kcal_per_mol": 1.21}
{"conformer": "3", "shape": "O1-C2-O3-C4 2°; C2-O3-C4-C5 -96°; O1-C2-C10-C11 0°", "energy_above_the_lowest_kcal_per_mol": 2.77}
{"conformer": "4", "shape": "O1-C2-O3-C4 150°; C2-O3-C4-C5 134°; O1-C2-C10-C11 -29°", "energy_above_the_lowest_kcal_per_mol": 3.91}
{"conformer": "5", "shape": "O1-C2-O3-C4 -3°; C2-O3-C4-C5 -63°; O1-C2-C10-C11 176°", "energy_above_the_lowest_kcal_per_mol": 3.94}

O=C(Oc1ccccc1)c1ccc2ccc3cc(Br)nnc3c2c1:

{"conformer": "1", "shape": "O1-C2-O3-C4 -1°; C2-O3-C4-C5 -66°; O1-C2-C10-C11 -1°", "energy_above_the_lowest_kcal_per_mol": 0.00}
{"conformer": "2", "shape": "O1-C2-O3-C4 0°; C2-O3-C4-C5 120°; O1-C2-C10-C11 180°", "energy_above_the_lowest_kcal_per_mol": 0.62}
{"conformer": "3", "shape": "O1-C2-O3-C4 0°; C2-O3-C4-C5 -91°; O1-C2-C10-C11 -180°", "energy_above_the_lowest_kcal_per_mol": 0.73}
{"conformer": "4", "shape": "O1-C2-O3-C4 0°; C2-O3-C4-C5 176°; O1-C2-C10-C11 5°", "energy_above_the_lowest_kcal_per_mol": 1.03}